## Conformers (computed, gas phase, atoms numbered as in the SMILES, hydrogens last, ±0.1 kcal/mol)

### O=C(/C=C/[C@H](O)CO)[C@H]1CO1

conformer: shape, ΔE (kcal/mol)
1: O1-C2-C3-C4 -1°; C3-C4-C5-O6 9°; C4-C5-O6-H15 73°; C4-C5-C7-O8 -175°; C5-C7-O8-H18 -54°, 0.00
2: O1-C2-C3-C4 -7°; C3-C4-C5-O6 -119°; C4-C5-O6-H15 49°; C4-C5-C7-O8 61°; C5-C7-O8-H18 54°, 0.74
3: O1-C2-C3-C4 -177°; C3-C4-C5-O6 -117°; C4-C5-O6-H15 52°; C4-C5-C7-O8 60°; C5-C7-O8-H18 57°, 2.58
4: O1-C2-C3-C4 -173°; C3-C4-C5-O6 -118°; C4-C5-O6-H15 49°; C4-C5-C7-O8 59°; C5-C7-O8-H18 56°, 2.81
5: O1-C2-C3-C4 -173°; C3-C4-C5-O6 -1°; C4-C5-O6-H15 -78°; C4-C5-C7-O8 68°; C5-C7-O8-H18 170°; hydrogen bond O6-H···O8 2.23 Å, 3.59

### O=C(/C=C/[C@H](O)CO)[C@@H]1CO1

1: O1-C2-C3-C4 3°; C3-C4-C5-O6 7°; C4-C5-O6-H15 71°; C4-C5-C7-O8 -175°; C5-C7-O8-H18 -53°, 0.00
2: O1-C2-C3-C4 -1°; C3-C4-C5-O6 4°; C4-C5-O6-H15 -86°; C4-C5-C7-O8 70°; C5-C7-O8-H18 -69°; hydrogen bond O6-H···O8 2.24 Å, 0.31
3: O1-C2-C3-C4 177°; C3-C4-C5-O6 2°; C4-C5-O6-H15 -170°; C4-C5-C7-O8 -179°; C5-C7-O8-H18 -167°; hydrogen bond O6-H···O8 2.25 Å, 3.16
4: O1-C2-C3-C4 173°; C3-C4-C5-O6 -129°; C4-C5-O6-H15 70°; C4-C5-C7-O8 179°; C5-C7-O8-H18 -53°, 3.40
5: O1-C2-C3-C4 175°; C3-C4-C5-O6 -4°; C4-C5-O6-H15 -77°; C4-C5-C7-O8 67°; C5-C7-O8-H18 165°; hydrogen bond O6-H···O8 2.27 Å, 3.83